## Geometry of C=C(C)[C@H]1C=CCC[C@@H]1c1ccc(N)cc1, C15H19N, computed (isolated molecules, Å, at the energy minimum)

Rotational constants (GHz): 0.934, 0.340, 0.291

35
C15H19N
C -0.7485 1.1473 0.7612
H -1.1771 -1.4388 2.0388
C 0.3872 2.5321 2.5242
H 2.6917 0.8944 0.5688
H 0.5260 -3.7780 -3.9468
C 0.6624 -0.4512 -0.5830
C 0.6872 -0.6583 -3.0021
C 0.7549 -2.0500 -2.9112
H 0.6751 -0.1878 -3.9772
H 1.6242 2.1561 -0.0264
H -1.8271 -0.1237 3.0029
N 0.8589 -2.8354 -4.0655
H 0.7586 -2.3157 0.4674
C -0.7259 2.1292 1.9081
H 0.8459 -3.7095 -1.5538
H 0.6716 -0.2687 1.5256
C 0.7375 -1.8393 -0.5051
H 0.4502 -2.4123 -4.8824
C 0.5936 0.3970 0.6597
C 1.7442 1.4010 0.7553
C -2.8880 0.1925 -0.0436
H -2.8399 0.8353 -0.9123
C -1.9712 -0.6911 2.0820
H 2.1552 1.3941 2.8746
H -3.7393 -0.4696 0.0416
C 1.7593 2.0803 2.1192
H -1.6859 2.5154 2.2321
H 0.3102 3.2269 3.3520
H 0.5837 1.1980 -1.9614
C -1.9267 0.2089 0.8819
H -2.9227 -1.2151 2.1388
C 0.7839 -2.6325 -1.6457
H 2.4365 2.9366 2.1073
C 0.6400 0.1217 -1.8559
H -0.8856 1.7105 -0.1687